## Bond strengths, computed (isolated molecules, 298.15 K, from a machine-learned potential, ±0.03 eV)

### C=C(CC)c1nccs1

bond: radicals formed | bond dissociation enthalpy (eV)
C-C: [CH2]C(=C)c1nccs1 + methyl radical, [CH3] | 3.352
C-H: C=C([CH]C)c1nccs1 + hydrogen atom, [H] | 3.762
C-C: C=[C]c1nccs1 + ethyl radical, [CH2]C | 4.118
C-H: [CH2]CC(=C)c1nccs1 + hydrogen atom, [H] | 4.420
C-H: [CH]=C(CC)c1nccs1 + hydrogen atom, [H] | 4.853
C-H: C=C(CC)c1n[c]cs1 + hydrogen atom, [H] | 4.957
C-C: C=[C]CC + [c]1nccs1 | 4.994
C-H: C=C(CC)c1nc[c]s1 + hydrogen atom, [H] | 5.134

### C=C(CCO)C(=O)C1(C(F)F)CCCC(F)(SC)C1

C-C: [CH2]C(=C)C(=O)C1(C(F)F)CCCC(F)(SC)C1 + [CH2]O | 3.128
C-S: C=C(CCO)C(=O)C1(C(F)F)CCC[C](F)C1 + C[S] | 3.134
C-S: C=C(CCO)C(=O)C1(C(F)F)CCCC(F)([S])C1 + methyl radical, [CH3] | 3.172
C-C: C=C([C]=O)CCO + CSC1(F)CCC[C](C(F)F)C1 | 3.242
C-C: C=C(CCO)C(=O)[C]1CCCC(F)(SC)C1 + F[CH]F | 3.439
C-H: C=C([CH]CO)C(=O)C1(C(F)F)CCCC(F)(SC)C1 + hydrogen atom, [H] | 3.802
C-C: C=[C]CCO + CSC1(F)CCCC([C]=O)(C(F)F)C1 | 3.857
C-C: C=[C]C(=O)C1(C(F)F)CCCC(F)(SC)C1 + [CH2]CO | 4.047
C-O: [CH2]CC(=C)C(=O)C1(C(F)F)CCCC(F)(SC)C1 + hydroxyl radical, [OH] | 4.103
C-H: [CH2]SC1(F)CCCC(C(=O)C(=C)CCO)(C(F)F)C1 + hydrogen atom, [H] | 4.130
C-H: C=C(C[CH]O)C(=O)C1(C(F)F)CCCC(F)(SC)C1 + hydrogen atom, [H] | 4.138
C-H: C=C(CCO)C(=O)C1(C(F)F)[CH]CCC(F)(SC)C1 + hydrogen atom, [H] | 4.246
C-H: C=C(CCO)C(=O)C1(C(F)F)[CH]C(F)(SC)CCC1 + hydrogen atom, [H] | 4.261
C-H: C=C(CCO)C(=O)C1(C(F)F)C[CH]CC(F)(SC)C1 + hydrogen atom, [H] | 4.288
C-H: C=C(CCO)C(=O)C1(C(F)F)CC[CH]C(F)(SC)C1 + hydrogen atom, [H] | 4.312
C-H: C=C(CCO)C(=O)C1([C](F)F)CCCC(F)(SC)C1 + hydrogen atom, [H] | 4.349
O-H: C=C(CC[O])C(=O)C1(C(F)F)CCCC(F)(SC)C1 + hydrogen atom, [H] | 4.548
C-H: [CH]=C(CCO)C(=O)C1(C(F)F)CCCC(F)(SC)C1 + hydrogen atom, [H] | 4.662
C-F: C=C(CCO)C(=O)C1(C(F)F)CCC[C](SC)C1 + fluorine atom, [F] | 4.736
C-F: C=C(CCO)C(=O)C1([CH]F)CCCC(F)(SC)C1 + fluorine atom, [F] | 5.121